Calculated electron affinities of radicals (isolated molecules, 298.15 K, machine-learned potential, ±0.6 kcal/mol)

radical: anion; electron affinity (kcal/mol)
- [NH]Cc1ccc2nc(Cc3ccccc3)[nH]c2c1: [NH-]Cc1ccc2nc(Cc3ccccc3)[nH]c2c1; 24.6
- C[CH]C(=O)NCF: C[CH-]C(=O)NCF; 36.4
- [CH2]C(=O)OC1CCN(C(=O)OC)C1: [CH2-]C(=O)OC1CCN(C(=O)OC)C1; 47.3
- [CH2]C(=O)N=CCc1ccccc1: [CH2-]C(=O)N=CCc1ccccc1; 49.0
- CN=C([CH]C(=O)O)C(=O)OC: CN=C([CH-]C(=O)O)C(=O)OC; 62.3
- C[Si](C)(C)CC(N)([S])C#N: C[Si](C)(C)CC(N)([S-])C#N; 69.4
- CCC(=O)[N]CF: CCC(=O)[N-]CF; 69.8
- O=[N+]([O-])c1ccc(NC(=S)N[S])cc1: O=[N+]([O-])c1ccc(NC(=S)N[S-])cc1; 71.8
- CS(=O)[CH]C(=O)SCOC(F)(F)F: CS(=O)[CH-]C(=O)SCOC(F)(F)F; 74.8
- NCc1ccc2c(c1)[N]C(Cc1ccccc1)=N2: NCc1ccc2nc(Cc3ccccc3)[n-]c2c1; 74.9
- O=[N+]([O-])c1ccc(NC(=S)[N]S)cc1: O=[N+]([O-])c1ccc(NC(=S)[N-]S)cc1; 78.0
- O=[N+]([O-])c1ccc([N]C(=S)NS)cc1: O=[N+]([O-])c1ccc([N-]C(=S)NS)cc1; 84.1
- CN=C(CC([O])=O)C(=O)OC: CN=C(CC(=O)[O-])C(=O)OC; 87.9
- CC1CC(CO)(S([NH])(=O)=O)C(F)S1: CC1CC(CO)(S([NH-])(=O)=O)C(F)S1; 92.3